**Reaction thermochemistry (computed, isolated molecules, 298.15 K, ±3 kJ/mol)**

reaction: type; reaction enthalpy (kJ/mol); ΔG (kJ/mol)
- FC(F)(F)c1csc(Cc2ccccc2)n1 + chlorine (ClCl) ⇌ FC(F)(F)c1nc(Cc2ccccc2)sc1Cl + hydrogen chloride (Cl): chlorination of the aromatic ring; -89.0; -86.2
- CC(C)(C)c1cccc(C(=O)CS(C)(=O)=O)c1 + chlorine (ClCl) ⇌ CC(C)(C)c1cc(Cl)cc(C(=O)CS(C)(=O)=O)c1 + hydrogen chloride (Cl): chlorination of the aromatic ring; -121.8; -119.1
- NC(S)C(=O)OCCO + methane (C) ⇌ CC(N)S + O=COCCO: exchange of groups with methane; 30.9; 21.2
- NC(=O)c1cccc(C=O)c1 + methylamine (CN) ⇌ CN=Cc1cccc(C(N)=O)c1 + water (O): imine formation with methylamine; -23.5; -18.3